Conformers, computed (isolated molecules, atoms numbered as in the SMILES, hydrogens last, from a machine-learned potential, ±0.4 kJ/mol)

**N#CCCO/C=C\CO**

conformer: shape | ΔE (kJ/mol)
1: C2-C3-C4-O5 -46°; C3-C4-O5-C6 -61°; C4-O5-C6-C7 138°; C6-C7-C8-O9 -119°; C7-C8-O9-H18 82°; hydrogen bond O9-H···N1 2.23 Å | 0.0
2: C2-C3-C4-O5 -180°; C3-C4-O5-C6 -176°; C4-O5-C6-C7 -173°; C6-C7-C8-O9 -120°; C7-C8-O9-H18 57° | 6.3
3: C2-C3-C4-O5 179°; C3-C4-O5-C6 78°; C4-O5-C6-C7 -157°; C6-C7-C8-O9 -117°; C7-C8-O9-H18 60° | 6.4
4: C2-C3-C4-O5 65°; C3-C4-O5-C6 -174°; C4-O5-C6-C7 166°; C6-C7-C8-O9 -121°; C7-C8-O9-H18 63° | 7.1

**CC[C@@H]1C=C[C@H](CC(=O)O)C=C1**

1: C1-C2-C3-C4 62°; C5-C6-C7-C8 170°; C6-C7-C8-O9 -15°; C7-C8-O10-H24 178° | 0.0
2: C1-C2-C3-C4 63°; C5-C6-C7-C8 169°; C6-C7-C8-O9 -13°; C7-C8-O10-H24 178° | 0.0
3: C1-C2-C3-C4 -172°; C5-C6-C7-C8 169°; C6-C7-C8-O9 -13°; C7-C8-O10-H24 178° | 2.3
4: C1-C2-C3-C4 -173°; C5-C6-C7-C8 67°; C6-C7-C8-O9 14°; C7-C8-O10-H24 -178° | 2.3
5: C1-C2-C3-C4 61°; C5-C6-C7-C8 -66°; C6-C7-C8-O9 -87°; C7-C8-O10-H24 -177° | 4.6

**C[C@H]1CN(P(C)C)CN1**

conformer: shape; ΔE (kJ/mol)
1: C3-N4-P5-C6 -103°; 0.0
2: C3-N4-P5-C6 43°; 0.6
3: C3-N4-P5-C6 -98°; 3.6
4: C3-N4-P5-C6 -163°; 5.7
5: C3-N4-P5-C6 173°; 7.2